## Reaction enthalpies from bond strengths, computed (isolated molecules, 298.15 K, bond dissociation enthalpies in kJ/mol, machine-learned potential, ±1.8 kJ/mol)

CC(S)CS + hydrogen peroxide (OO) → water (O) + OCC(S)CS: ΔH -259.8 kJ/mol
  broken: H-C in CC(S)CS 421.7, O-O in hydrogen peroxide (OO) 209.5
  formed: H-O in water (O) 496.4, C-O in OCC(S)CS 394.6